**Bond strengths (computed, isolated molecules, 298.15 K, some bonds left out, ±2 kJ/mol)**

**CCC(C)P(C)(C)=O**

bond: radicals formed; bond dissociation enthalpy (kJ/mol)
C-C: methyl radical ([CH3]) + [CH2]C(C)P(C)(C)=O; 368
C-C: ethyl radical ([CH2]C) + C[CH]P(C)(C)=O; 355
C-C: CC[CH]P(C)(C)=O + methyl radical ([CH3]); 361
C-P: C[CH]CC + C[P](C)=O; 342
C-P: CCC(C)[P](C)=O + methyl radical ([CH3]); 357
C-H: [CH2]CC(C)P(C)(C)=O + hydrogen atom ([H]); 424
C-H: C[CH]C(C)P(C)(C)=O + hydrogen atom ([H]); 405
C-H: CC[C](C)P(C)(C)=O + hydrogen atom ([H]); 395
C-H: [CH2]C(CC)P(C)(C)=O + hydrogen atom ([H]); 414
C-H: [CH2]P(C)(=O)C(C)CC + hydrogen atom ([H]); 429

**CCCC(C)C(=O)OO**

C-C: methyl radical ([CH3]) + [CH2]CC(C)C(=O)OO; 377
C-C: ethyl radical ([CH2]C) + [CH2]C(C)C(=O)OO; 378
C-C: [CH2]CC + C[CH]C(=O)OO; 346
C-C: CCC[CH]C(=O)OO + methyl radical ([CH3]); 352
C-O: CCCC(C)[C]=O + [O]O; 348
O-O: CCCC(C)C([O])=O + hydroxyl radical ([OH]); 195
C-H: [CH2]CCC(C)C(=O)OO + hydrogen atom ([H]); 425
C-H: C[CH]CC(C)C(=O)OO + hydrogen atom ([H]); 414
C-H: CC[CH]C(C)C(=O)OO + hydrogen atom ([H]); 417
C-H: CCC[C](C)C(=O)OO + hydrogen atom ([H]); 381
C-H: [CH2]C(CCC)C(=O)OO + hydrogen atom ([H]); 429
O-H: CCCC(C)C(=O)O[O] + hydrogen atom ([H]); 409